Reaction enthalpies from bond strengths, calculated (isolated molecules, 298.15 K, bond dissociation enthalpies in kcal/mol, machine-learned potential, ±0.6 kcal/mol)

O=C(CC(F)F)OO[N+](=O)[O-] + ClCl -> FC(F)Cl + O=C(CCl)OO[N+](=O)[O-]
Broken: C-C in O=C(CC(F)F)OO[N+](=O)[O-] 89.5, Cl-Cl in ClCl 57.8
Formed: C-Cl in FC(F)Cl 86.2, C-Cl in O=C(CCl)OO[N+](=O)[O-] 74.4
ΔH = 147.3 - 160.6 = -13.3 kcal/mol